**Conformers, calculated (gas phase, atoms numbered as in the SMILES, hydrogens last, ±0.004 eV)**

C1C[C@H]2CNCOCC[C@@H]2N1:

| conformer | shape | relative energy (eV) |
| --- | --- | --- |
| 1 | differs in other angles | 0.000 |
| 2 | differs in other angles | 0.102 |
| 3 | differs in other angles | 0.128 |
| 4 | differs in other angles | 0.249 |

C1C[C@H]2CNCS[C@H]2C1:

| conformer | shape | relative energy (eV) |
| --- | --- | --- |
| 1 | C2 on C3 axial; C9 on C8 equatorial | 0.000 |
| 2 | C2 on C3 equatorial; C9 on C8 axial | 0.036 |
| 3 | C2 on C3 axial; C9 on C8 equatorial | 0.112 |
| 4 | differs in other angles | 0.178 |
| 5 | differs in other angles | 0.263 |

C1C[C@H]2CNCS[C@@H]2C1:

| conformer | shape | relative energy (eV) |
| --- | --- | --- |
| 1 | C2 on C3 equatorial; C9 on C8 equatorial | 0.000 |
| 2 | C2 on C3 equatorial; C9 on C8 equatorial | 0.124 |
| 3 | differs in other angles | 0.219 |
| 4 | differs in other angles | 0.342 |

C1C[C@H]2CNCS[C@H]2CN1:

| conformer | shape | relative energy (eV) |
| --- | --- | --- |
| 1 | C4 on C3 equatorial; S7 on C8 axial; C2 on C3 axial; C9 on C8 equatorial | 0.000 |
| 2 | C4 on C3 equatorial; S7 on C8 axial; C2 on C3 axial; C9 on C8 equatorial | 0.062 |
| 3 | differs in other angles | 0.301 |

C1C[C@H]2CNCS[C@@H]2CN1:

| conformer | shape | relative energy (eV) |
| --- | --- | --- |
| 1 | C4 on C3 equatorial; S7 on C8 equatorial; C2 on C3 equatorial; C9 on C8 equatorial | 0.000 |
| 2 | differs in other angles | 0.156 |
| 3 | differs in other angles | 0.174 |
| 4 | differs in other angles | 0.220 |
| 5 | differs in other angles | 0.234 |

C1C[C@H]2CNCS[C@H]2S1:

| conformer | shape | relative energy (eV) |
| --- | --- | --- |
| 1 | differs in other angles | 0.000 |
| 2 | differs in other angles | 0.070 |
| 3 | differs in other angles | 0.076 |
| 4 | differs in other angles | 0.078 |